Bond dissociation enthalpy by substituent (computed, isolated molecules, 298.15 K, ±2 kJ/mol):

substituent: molecule, product, bond dissociation enthalpy (kJ/mol)
H: C=C(C)CC(=O)OC(C)C, [CH2]C(C)OC(=O)CC(=C)C + [H], 430.0
allyl: C=CCCC(C)OC(=O)CC(=C)C, [CH2]C(CCC=C)OC(=O)CC(=C)C + [H], 431.0
cyclobutyl: C=C(C)CC(=O)OC(C)CC1CCC1, [CH2]C(CC1CCC1)OC(=O)CC(=C)C + [H], 430.5
4-chlorophenyl: C=C(C)CC(=O)OC(C)Cc1ccc(Cl)cc1, [CH2]C(Cc1ccc(Cl)cc1)OC(=O)CC(=C)C + [H], 427.8
phenyl: C=C(C)CC(=O)OC(C)Cc1ccccc1, [CH2]C(Cc1ccccc1)OC(=O)CC(=C)C + [H], 431.1
2-oxopropyl: C=C(C)CC(=O)OC(C)CCC(C)=O, [CH2]C(CCC(C)=O)OC(=O)CC(=C)C + [H], 425.2

ethynyl: C#CCCS(C)=O, C#CC[CH2] + C[S]=O, 228.0
silyl: CS(=O)CC[SiH3], C[S]=O + [CH2]C[SiH3], 219.5
dimethylphosphino: CP(C)CCS(C)=O, [CH2]CP(C)C + C[S]=O, 222.7
4-aminophenyl: CS(=O)CCc1ccc(N)cc1, C[S]=O + [CH2]Cc1ccc(N)cc1, 232.3
hydroxymethyl: CS(=O)CCCO, C[S]=O + [CH2]CCO, 243.9
formyl: CS(=O)CCC=O, C[S]=O + [CH2]CC=O, 227.6
acetoxy: CC(=O)OCCS(C)=O, [CH2]COC(C)=O + C[S]=O, 229.7
4-methoxyphenyl: COc1ccc(CCS(C)=O)cc1, [CH2]Cc1ccc(OC)cc1 + C[S]=O, 232.8
acetyl: CC(=O)CCS(C)=O, [CH2]CC(C)=O + C[S]=O, 230.3
phenyl: CS(=O)CCc1ccccc1, C[S]=O + [CH2]Cc1ccccc1, 231.6
vinyl: C=CCCS(C)=O, [CH2]CC=C + C[S]=O, 228.0
acetamido: CC(=O)NCCS(C)=O, [CH2]CNC(C)=O + C[S]=O, 239.2
2-hydroxyethyl: CS(=O)CCCCO, C[S]=O + [CH2]CCCO, 241.4
4-chlorophenyl: CS(=O)CCc1ccc(Cl)cc1, C[S]=O + [CH2]Cc1ccc(Cl)cc1, 231.5
allyl: C=CCCCS(C)=O, [CH2]CCC=C + C[S]=O, 230.2
carboxy: CS(=O)CCC(=O)O, C[S]=O + [CH2]CC(=O)O, 225.8
methoxycarbonyl: COC(=O)CCS(C)=O, [CH2]CC(=O)OC + C[S]=O, 228.1
methyl: CCCS(C)=O, [CH2]CC + C[S]=O, 227.5
cyclopropyl: CS(=O)CCC1CC1, C[S]=O + [CH2]CC1CC1, 230.4
tert-butyl: CS(=O)CCC(C)(C)C, C[S]=O + [CH2]CC(C)(C)C, 226.4
2-thienyl: CS(=O)CCc1cccs1, C[S]=O + [CH2]Cc1cccs1, 230.8
bromo: CS(=O)CCBr, C[S]=O + [CH2]CBr, 213.0
chloro: CS(=O)CCCl, C[S]=O + [CH2]CCl, 221.0
4-pyridyl: CS(=O)CCc1ccncc1, C[S]=O + [CH2]Cc1ccncc1, 230.5
dihydroxyboryl: CS(=O)CCB(O)O, C[S]=O + [CH2]CB(O)O, 245.0
4-nitrophenyl: CS(=O)CCc1ccc([N+](=O)[O-])cc1, C[S]=O + [CH2]Cc1ccc([N+](=O)[O-])cc1, 230.8
fluoromethyl: CS(=O)CCCF, C[S]=O + [CH2]CCF, 228.9
difluoromethyl: CS(=O)CCC(F)F, C[S]=O + [CH2]CC(F)F, 225.8
cyano: CS(=O)CCC#N, C[S]=O + [CH2]CC#N, 225.5
H: CCS(C)=O, [CH2]C + C[S]=O, 226.4
2-oxopropyl: CC(=O)CCCS(C)=O, [CH2]CCC(C)=O + C[S]=O, 235.3
carboxymethyl: CS(=O)CCCC(=O)O, C[S]=O + [CH2]CCC(=O)O, 235.2
4-(trifluoromethyl)phenyl: CS(=O)CCc1ccc(C(F)(F)F)cc1, C[S]=O + [CH2]Cc1ccc(C(F)(F)F)cc1, 231.1
2-furyl: CS(=O)CCc1ccco1, C[S]=O + [CH2]Cc1ccco1, 232.4
dimethylamino: CN(C)CCS(C)=O, [CH2]CN(C)C + C[S]=O, 226.3
ethyl: CCCCS(C)=O, [CH2]CCC + C[S]=O, 227.6
methylsulfonyl: CS(=O)CCS(C)(=O)=O, C[S]=O + [CH2]CS(C)(=O)=O, 221.7
aminomethyl: CS(=O)CCCN, C[S]=O + [CH2]CCN, 233.5
cyclobutyl: CS(=O)CCC1CCC1, C[S]=O + [CH2]CC1CCC1, 228.8
hydroxy: CS(=O)CCO, C[S]=O + [CH2]CO, 237.9

4-(trifluoromethyl)phenyl: C=CCCC(C(=O)O)c1ccc(C(F)(F)F)cc1, C=CCC[C](C(=O)O)c1ccc(C(F)(F)F)cc1 + [H], 362.1
H: C=CCCCC(=O)O, C=CCC[CH]C(=O)O + [H], 395.0
4-nitrophenyl: C=CCCC(C(=O)O)c1ccc([N+](=O)[O-])cc1, C=CCC[C](C(=O)O)c1ccc([N+](=O)[O-])cc1 + [H], 364.3
4-chlorophenyl: C=CCCC(C(=O)O)c1ccc(Cl)cc1, C=CCC[C](C(=O)O)c1ccc(Cl)cc1 + [H], 358.7
silyl: C=CCCC([SiH3])C(=O)O, C=CCC[C]([SiH3])C(=O)O + [H], 386.5
carboxymethyl: C=CCCC(CC(=O)O)C(=O)O, C=CCC[C](CC(=O)O)C(=O)O + [H], 385.4